Distorted molecules, computed positions (bohr) and forces (hartree/bohr, ±0.00018). Atoms in the order of the SMILES, hydrogens last

c1cc([C@H]2C[C@H]2c2ccncc2)ccn1:

Energy above the relaxed shape: 0.0344 hartree

atom x y z Fx Fy Fz
C1 -5.598 -0.737 0.512 0.0008 -0.0001 -0.0003
C2 -3.283 -1.830 -0.066 -0.0006 0.0002 0.0001
C3 -1.928 -0.949 -2.144 0.0004 -0.0002 0.0003
C4 0.544 -2.093 -2.837 0.0008 -0.0002 0.0000
C5 2.703 -0.497 -3.720 0.0000 0.0002 0.0004
C6 2.861 -1.738 -1.162 -0.0005 -0.0006 -0.0012
C7 2.735 -0.286 1.224 0.0090 -0.0181 0.0121
C8 1.780 2.163 1.414 -0.0061 0.0207 0.0128
C9 1.723 3.340 3.758 0.0179 -0.0418 0.0057
N10 2.644 2.001 5.877 -0.0988 0.2450 0.0002
C11 3.445 -0.064 5.709 0.0699 -0.1771 -0.0077
C12 3.578 -1.402 3.457 0.0010 -0.0155 -0.0313
C13 -2.998 1.003 -3.539 -0.0011 0.0004 0.0001
C14 -5.332 1.970 -2.811 0.0010 -0.0001 -0.0002
N15 -6.636 1.140 -0.820 -0.0005 0.0000 0.0002
H16 -6.665 -1.388 2.130 -0.0001 0.0000 0.0000
H17 -2.530 -3.324 1.107 0.0001 -0.0001 0.0001
H18 0.399 -3.958 -3.665 -0.0001 0.0002 0.0001
H19 2.420 1.525 -3.745 0.0000 0.0000 -0.0002
H20 3.915 -1.213 -5.195 0.0001 -0.0001 -0.0003
H21 4.069 -3.384 -1.050 -0.0003 0.0005 0.0001
H22 1.074 3.164 -0.219 -0.0002 0.0000 -0.0010
H23 0.984 5.242 3.922 0.0032 -0.0038 0.0094
H24 4.102 -0.916 7.448 0.0042 -0.0094 0.0020
H25 4.341 -3.298 3.442 0.0000 -0.0004 -0.0014
H26 -2.038 1.763 -5.175 0.0001 0.0000 -0.0001
H27 -6.192 3.488 -3.879 -0.0001 0.0000 0.0000

C=CC[C@@H](N)OC(F)(F)F:

Energy above the relaxed shape: 0.0206 hartree

atom x y z Fx Fy Fz
C1 -3.422 1.582 -3.992 -0.0086 -0.0456 0.0297
C2 -2.171 -0.239 -2.650 0.0062 0.0400 -0.0301
C3 0.658 -0.229 -2.295 -0.0254 0.0913 0.0037
C4 1.338 0.337 0.392 0.0200 0.0104 0.0443
N5 0.365 2.701 1.388 -0.0104 -0.0390 -0.1117
O6 0.320 -1.847 1.908 -0.0056 0.0050 -0.0176
C7 1.661 -2.562 3.872 0.0066 0.0008 -0.0007
F8 0.466 -4.366 5.080 -0.0064 -0.0101 0.0046
F9 2.077 -0.698 5.526 0.0031 0.0087 0.0054
F10 3.948 -3.441 3.225 0.0048 -0.0015 -0.0006
H11 -2.439 3.096 -4.818 0.0111 0.0161 -0.0106
H12 -5.488 1.497 -4.210 0.0127 0.0014 0.0017
H13 -3.084 -1.739 -1.729 -0.0178 -0.0170 0.0078
H14 1.488 -1.850 -2.855 0.0267 -0.0559 -0.0176
H15 1.526 1.423 -3.360 -0.0114 -0.0219 0.0068
H16 3.444 0.305 0.677 -0.0209 -0.0002 -0.0038
H17 -1.488 2.822 0.991 -0.0037 0.0043 0.0058
H18 0.809 3.035 3.053 0.0192 0.0133 0.0830

CC(=O)NCCS:

Energy above the relaxed shape: 0.0211 hartree

atom x y z Fx Fy Fz
C1 4.787 1.664 -0.349 -0.0849 -0.1342 0.1014
C2 1.978 1.363 -1.149 0.0194 0.0167 -0.0110
O3 1.444 1.431 -3.390 -0.0048 -0.0031 0.0000
N4 0.177 1.179 0.683 0.0071 -0.0006 0.0010
C5 -2.426 0.708 0.011 0.0003 -0.0018 -0.0009
C6 -2.947 -2.066 -0.547 -0.0003 0.0000 -0.0001
S7 -2.346 -4.129 2.123 -0.0002 0.0002 0.0001
H8 5.651 2.965 -1.256 0.0581 0.0886 -0.0620
H9 4.807 1.841 1.795 0.0069 0.0072 -0.0273
H10 5.589 -0.303 -0.656 -0.0026 0.0268 -0.0026
H11 0.736 0.746 2.441 0.0001 0.0001 0.0014
H12 -2.840 1.819 -1.671 0.0002 0.0000 0.0000
H13 -3.628 1.366 1.548 0.0004 0.0001 0.0001
H14 -1.682 -2.711 -2.036 0.0000 0.0001 0.0000
H15 -4.879 -2.332 -1.198 0.0000 0.0000 0.0001
H16 -4.303 -3.360 3.530 0.0002 -0.0001 -0.0001

CC[C@@](O)(CCF)OC:

Energy above the relaxed shape: 0.0108 hartree

atom x y z Fx Fy Fz
C1 -1.750 2.497 3.149 -0.0259 -0.0310 -0.0080
C2 0.049 0.295 2.885 0.0126 -0.0307 0.0010
C3 0.483 -0.707 0.204 -0.0004 0.0061 0.0060
O4 2.457 -2.483 0.341 0.0048 -0.0018 -0.0083
C5 -1.845 -1.921 -0.861 -0.0324 0.0134 -0.0214
C6 -1.717 -2.604 -3.666 -0.0109 -0.0336 0.0284
F7 0.171 -4.469 -4.013 -0.0039 0.0065 -0.0027
O8 0.994 1.290 -1.454 0.0240 0.0230 -0.0096
C9 3.293 2.746 -0.928 -0.0216 -0.0226 0.0247
H10 -1.282 4.067 1.974 0.0048 0.0088 -0.0094
H11 -1.766 3.084 5.075 -0.0032 0.0063 0.0141
H12 -3.702 1.817 2.634 0.0173 0.0123 0.0063
H13 -0.495 -1.441 3.962 -0.0030 0.0179 -0.0023
H14 1.919 0.726 3.602 0.0039 0.0050 0.0028
H15 2.510 -3.419 -1.253 -0.0027 0.0082 0.0126
H16 -3.471 -0.570 -0.710 0.0136 -0.0090 -0.0007
H17 -2.386 -3.560 0.213 0.0019 -0.0081 0.0058
H18 -3.509 -3.448 -4.295 0.0062 0.0010 0.0037
H19 -1.303 -1.066 -4.821 0.0122 0.0257 -0.0175
H20 3.088 3.938 0.787 -0.0027 -0.0044 -0.0116
H21 3.682 3.870 -2.548 0.0001 0.0071 -0.0116
H22 4.801 1.412 -0.559 0.0052 0.0000 -0.0023

C=C[C@@H](O/C=C\[N+](=O)[O-])c1ccc(C#N)cc1:

Energy above the relaxed shape: 0.0199 hartree

atom x y z Fx Fy Fz
C1 3.179 -2.178 4.937 -0.0475 0.0085 -0.0824
C2 1.677 -2.263 2.766 0.0411 0.0200 0.0547
C3 1.521 -0.093 0.920 -0.0064 -0.0104 0.0279
O4 2.161 -0.949 -1.513 -0.0150 0.0064 -0.0165
C5 4.538 -1.561 -1.868 0.0130 0.0002 0.0356
C6 5.553 -2.386 -4.002 0.0485 -0.0079 0.0012
N7 4.249 -2.664 -6.284 -0.0431 0.0049 -0.0011
O8 1.977 -2.103 -6.349 0.0048 0.0024 0.0040
O9 5.361 -3.509 -8.073 0.0244 -0.0111 -0.0228
C10 -1.141 0.955 0.873 0.0134 -0.0057 -0.0342
C11 -2.208 1.971 2.972 -0.0143 0.0091 0.0336
C12 -4.654 2.964 2.912 0.0073 0.0028 0.0026
C13 -5.942 3.001 0.630 -0.0040 -0.0076 -0.0232
C14 -8.427 4.038 0.486 -0.0414 0.0113 0.0092
N15 -10.525 4.769 0.530 0.0339 -0.0094 -0.0036
C16 -4.909 1.950 -1.624 0.0079 0.0108 0.0342
C17 -2.458 0.980 -1.406 -0.0218 0.0003 -0.0248
H18 3.131 -3.677 6.170 0.0007 -0.0310 0.0279
H19 4.360 -0.630 5.301 0.0142 0.0194 0.0050
H20 0.475 -3.843 2.474 -0.0088 -0.0113 -0.0056
H21 2.808 1.381 1.557 0.0037 0.0031 -0.0028
H22 5.702 -1.465 -0.120 -0.0027 -0.0015 -0.0182
H23 7.599 -2.918 -4.124 -0.0274 0.0075 0.0026
H24 -1.203 1.979 4.769 -0.0009 -0.0009 -0.0047
H25 -5.512 3.752 4.613 0.0028 -0.0027 -0.0070
H26 -6.019 2.032 -3.361 0.0089 -0.0031 0.0052
H27 -1.676 0.263 -3.146 0.0088 -0.0042 0.0031

COc1ccc(/C(C)=C\C=O)cc1:

Energy above the relaxed shape: 0.0141 hartree

atom x y z Fx Fy Fz
C1 7.762 0.921 1.947 0.0001 0.0000 -0.0003
O2 6.469 1.062 -0.390 0.0004 0.0001 0.0004
C3 3.955 0.570 -0.356 -0.0003 0.0003 -0.0011
C4 2.716 0.760 -2.681 0.0005 -0.0007 0.0030
C5 0.157 0.275 -2.847 0.0566 -0.0101 0.1118
C6 -1.258 -0.365 -0.700 0.0020 -0.0002 0.0021
C7 -3.996 -0.897 -0.889 -0.0002 0.0005 0.0004
C8 -4.776 -2.785 -2.854 -0.0001 -0.0001 0.0000
C9 -5.727 0.168 0.648 0.0002 -0.0005 -0.0003
C10 -5.195 2.182 2.473 0.0006 -0.0003 -0.0008
O11 -6.751 2.939 3.981 -0.0005 0.0004 0.0006
C12 0.011 -0.561 1.598 -0.0016 0.0000 -0.0001
C13 2.596 -0.103 1.791 0.0002 -0.0002 0.0005
H14 9.715 1.390 1.540 0.0001 0.0000 0.0000
H15 6.996 2.273 3.301 0.0000 0.0001 0.0002
H16 7.662 -0.979 2.739 0.0000 -0.0001 0.0001
H17 3.803 1.287 -4.326 0.0002 0.0002 -0.0006
H18 -0.658 0.423 -4.443 -0.0590 0.0104 -0.1155
H19 -3.887 -4.607 -2.481 0.0000 0.0001 -0.0001
H20 -4.151 -2.190 -4.725 0.0001 0.0002 -0.0002
H21 -6.817 -3.025 -2.892 0.0001 0.0000 0.0000
H22 -7.691 -0.399 0.527 0.0002 0.0001 0.0000
H23 -3.303 3.045 2.380 -0.0001 -0.0001 0.0002
H24 -1.031 -1.115 3.268 0.0005 0.0000 -0.0001
H25 3.506 -0.291 3.605 0.0001 0.0001 0.0000

O=C[C@@H](/C=C/CF)C(F)F:

Energy above the relaxed shape: 0.1522 hartree

atom x y z Fx Fy Fz
O1 5.007 -2.328 2.261 -0.0147 -0.0200 0.0317
C2 2.710 -2.347 1.858 0.1230 0.0361 -0.0305
C3 2.103 -0.743 -0.288 -0.1345 0.0230 0.0176
C4 -0.631 0.347 0.480 0.0521 -0.0149 -0.0429
C5 -2.469 -0.146 -1.101 -0.1056 -0.0025 0.0529
C6 -5.394 0.591 -0.235 0.2147 0.2138 -0.1316
F7 -5.136 2.260 1.717 -0.0036 0.0146 0.0143
C8 3.683 1.430 -0.977 0.1223 -0.1739 0.0301
F9 3.240 2.389 -3.023 -0.0578 0.0685 -0.1351
F10 4.102 3.076 0.649 0.0005 0.0777 0.0875
H11 1.528 -3.605 2.733 -0.0398 -0.0286 0.0237
H12 1.906 -2.058 -1.873 -0.0030 0.0090 -0.0044
H13 -0.667 1.723 1.959 -0.0058 0.0016 0.0081
H14 -2.669 -1.584 -2.446 0.0182 -0.0150 -0.0252
H15 -6.008 1.718 -1.983 -0.0060 -0.0184 0.0269
H16 -6.454 -0.564 0.310 -0.1567 -0.1930 0.0707
H17 5.506 0.274 -1.276 -0.0034 0.0222 0.0062

NC(=O)CCC(=O)Cl:

Energy above the relaxed shape: 0.2677 hartree

atom x y z Fx Fy Fz
N1 -4.105 -0.383 0.587 -0.2000 0.1467 0.1498
C2 -2.061 -1.134 0.285 0.2287 -0.2067 -0.2615
O3 -2.059 -2.536 -2.034 0.0270 0.0399 0.0916
C4 0.537 -0.607 1.439 -0.1700 -0.1197 0.1523
C5 2.512 0.080 0.171 0.1874 -0.1631 -0.0603
C6 2.342 2.007 -1.393 0.1510 -0.0406 -0.0760
O7 0.986 3.548 -1.485 -0.2037 0.1822 0.0080
Cl8 4.826 2.503 -3.479 0.0475 -0.0125 -0.0267
H9 -5.774 -0.839 -0.269 0.0203 0.0003 0.0009
H10 -3.969 0.828 2.203 -0.0378 -0.0114 -0.0250
H11 0.954 -2.174 3.064 -0.0107 0.0281 -0.0464
H12 -0.335 0.628 2.540 -0.0071 0.0855 0.0709
H13 4.421 -0.141 1.058 -0.0191 0.0143 0.0025
H14 2.974 -1.956 -1.159 -0.0135 0.0569 0.0201